Heats of reaction (computed, isolated molecules, 298.15 K, machine-learned potential, ±0.02 eV)

reaction: reaction enthalpy (eV)
[SiH3]C=CC1CC1 + Br ⇌ [SiH3]CC(Br)C1CC1: -0.780
[SiH3]C=CC1CC1 + Cl ⇌ [SiH3]C(Cl)CC1CC1: -0.528